Effects of one substituent (calculated, isolated molecules, 298.15 K, ±3 kJ/mol):

Bond dissociation enthalpy

| substituent | molecule | product | bond dissociation enthalpy (kJ/mol) |
| --- | --- | --- | --- |
| cyclopropyl | c1ccc(CC2CN(C3CC3)CCO2)cc1 | [CH]1C(Cc2ccccc2)OCCN1C1CC1 + [H] | 391 |
| dimethylamino | CN(C)N1CCOC(Cc2ccccc2)C1 | CN(C)N1[CH]C(Cc2ccccc2)OCC1 + [H] | 390 |
| methylthio | CSN1CCOC(Cc2ccccc2)C1 | CSN1[CH]C(Cc2ccccc2)OCC1 + [H] | 392 |
| trifluoromethyl | FC(F)(F)N1CCOC(Cc2ccccc2)C1 | FC(F)(F)N1[CH]C(Cc2ccccc2)OCC1 + [H] | 405 |
| ethynyl | C#CN1CCOC(Cc2ccccc2)C1 | C#CN1[CH]C(Cc2ccccc2)OCC1 + [H] | 395 |
| methyl | CN1CCOC(Cc2ccccc2)C1 | CN1[CH]C(Cc2ccccc2)OCC1 + [H] | 389 |
| tert-butyl | CC(C)(C)N1CCOC(Cc2ccccc2)C1 | CC(C)(C)N1[CH]C(Cc2ccccc2)OCC1 + [H] | 385 |
| methoxy | CON1CCOC(Cc2ccccc2)C1 | CON1[CH]C(Cc2ccccc2)OCC1 + [H] | 401 |

Loss of carbon dioxide

| substituent | molecule | product | reaction enthalpy (kJ/mol) |
| --- | --- | --- | --- |
| chloromethyl | Nc1ccc(C(NCCl)C(=O)O)cc1 | Nc1ccc(CNCCl)cc1 + O=C=O | -31 |
| methyl | CNC(C(=O)O)c1ccc(N)cc1 | CNCc1ccc(N)cc1 + O=C=O | -22 |
| trifluoromethoxy | Nc1ccc(C(NOC(F)(F)F)C(=O)O)cc1 | Nc1ccc(CNOC(F)(F)F)cc1 + O=C=O | -28 |
| acetamido | CC(=O)NNC(C(=O)O)c1ccc(N)cc1 | CC(=O)NNCc1ccc(N)cc1 + O=C=O | -25 |
| chloro | Nc1ccc(C(NCl)C(=O)O)cc1 | Nc1ccc(CNCl)cc1 + O=C=O | -28 |
| H | Nc1ccc(C(N)C(=O)O)cc1 | NCc1ccc(N)cc1 + O=C=O | -23 |
| phenyl | Nc1ccc(C(Nc2ccccc2)C(=O)O)cc1 | Nc1ccc(CNc2ccccc2)cc1 + O=C=O | -22 |
| cyclopropyl | Nc1ccc(C(NC2CC2)C(=O)O)cc1 | Nc1ccc(CNC2CC2)cc1 + O=C=O | -23 |

Proton affinity

| substituent | molecule | product | proton affinity (kJ/mol) |
| --- | --- | --- | --- |
| chloro | N#CC1CCN(Cl)C(=O)C1 | N#CC1CCN(Cl)C(=[OH+])C1 | 862 |
| amino | N#CC1CCN(N)C(=O)C1 | N#CC1CCN(N)C(=[OH+])C1 | 880 |
| methoxy | CON1CCC(C#N)CC1=O | CON1CCC(C#N)CC1=[OH+] | 893 |
| mercapto | N#CC1CCN(S)C(=O)C1 | N#CC1CCN(S)C(=[OH+])C1 | 872 |
| hydroxy | N#CC1CCN(O)C(=O)C1 | N#CC1CCN(O)C(=[OH+])C1 | 867 |
| benzyl | N#CC1CCN(Cc2ccccc2)C(=O)C1 | N#CC1CCN(Cc2ccccc2)C(=[OH+])C1 | 912 |
| carbamoyl | N#CC1CCN(C(N)=O)C(=O)C1 | N#CC1CCN(C(N)=O)C(=[OH+])C1 | 854 |
| ethynyl | C#CN1CCC(C#N)CC1=O | C#CN1CCC(C#N)CC1=[OH+] | 870 |